# Vibrations (computed, isolated molecules, harmonic)

## C1CS[C@@]23CNCC[C@H]2CC[C@H]3C1, C11H19NS

Harmonic vibrations (cm^-1): 112, 134, 169, 175, 205, 241, 273, 314, 328, 361, 414, 422, 449, 483, 502, 572, 580, 614, 634, 701, 788, 800, 830, 836, 868, 882, 905, 920, 950, 966, 980, 1005, 1020, 1034, 1058, 1069, 1086, 1106, 1138, 1146, 1157, 1167, 1195, 1207, 1212, 1234, 1252, 1262, 1286, 1304, 1307, 1317, 1326, 1342, 1348, 1363, 1366, 1379, 1382, 1390, 1404, 1412, 1469, 1483, 1483, 1489, 1491, 1496, 1497, 1511, 1512, 2966, 2993, 3008, 3019, 3020, 3027, 3034, 3039, 3056, 3062, 3066, 3073, 3078, 3084, 3091, 3097, 3104, 3115, 3508
Zero-point energy: 182.3 kcal/mol
Entropy at 298.15 K (vibrations below 60 cm^-1 counted as 60): 426.8 J/(mol K)
Rotational constants (GHz): 1.144, 0.676, 0.564

## C1CS[C@@]23CSN[C@@H]2O[C@@H]3C1, C7H11NOS2

Harmonic vibrations (cm^-1): 82, 151, 205, 235, 282, 298, 329, 354, 437, 446, 491, 541, 576, 649, 660, 697, 743, 795, 832, 836, 872, 874, 888, 973, 993, 1003, 1033, 1044, 1064, 1104, 1116, 1168, 1184, 1198, 1222, 1247, 1254, 1259, 1314, 1329, 1348, 1362, 1376, 1393, 1464, 1475, 1480, 1493, 1518, 3001, 3039, 3053, 3059, 3067, 3072, 3085, 3108, 3112, 3131, 3513
Zero-point energy: 112.8 kcal/mol
Entropy at 298.15 K (vibrations below 60 cm^-1 counted as 60): 396.5 J/(mol K)
Rotational constants (GHz): 1.529, 0.704, 0.650

## C1CS[C@@]23CSN[C@@H]2O[C@H]3C1, C7H11NOS2

Harmonic vibrations (cm^-1): 69, 137, 177, 189, 215, 280, 290, 335, 427, 442, 498, 596, 614, 680, 693, 718, 735, 751, 795, 824, 885, 891, 911, 952, 977, 1013, 1022, 1062, 1072, 1109, 1146, 1156, 1198, 1201, 1212, 1232, 1270, 1289, 1307, 1329, 1342, 1368, 1394, 1397, 1419, 1472, 1474, 1479, 1502, 3034, 3047, 3051, 3055, 3070, 3080, 3086, 3100, 3121, 3124, 3512
Zero-point energy: 112.7 kcal/mol
Entropy at 298.15 K (vibrations below 60 cm^-1 counted as 60): 404.1 J/(mol K)
Rotational constants (GHz): 1.692, 0.702, 0.625